## Heats of reaction (calculated, isolated molecules, 298.15 K, ±3 kJ/mol)

reaction: reaction enthalpy (kJ/mol)
C#Cc1cc(N)ccn1 + chlorine (ClCl) → C#Cc1cc(N)cc(Cl)n1 + hydrogen chloride (Cl): -129
C#Cc1cc(N)ccn1 + chlorine (ClCl) → C#Cc1cc(N)c(Cl)cn1 + hydrogen chloride (Cl): -124
C#Cc1cc(O)ccn1 + nitric acid (O[N+](=O)[O-]) → C#Cc1nccc(O)c1[N+](=O)[O-] + water (O): -110
C#Cc1cc(O)ccn1 + nitric acid (O[N+](=O)[O-]) → C#Cc1cc(O)c([N+](=O)[O-])cn1 + water (O): -131